Reaction energies, computed (isolated molecules, 298.15 K, ±0.6 kcal/mol)

reaction: type, heat of reaction (kcal/mol)
COC(=O)C(=O)C[N+](=O)[O-] + water (O) → O=C(O)C(=O)C[N+](=O)[O-] + methanol (CO): reverse of the esterification with methanol, 4.9